## Electron affinities of radicals, computed (gas phase, 298.15 K, ±2 kJ/mol)

radical: anion; electron affinity (kJ/mol)
[CH2]C(=O)OCc1cccs1: [CH2-]C(=O)OCc1cccs1; 187
[CH2]C(=O)OCc1ccncc1: [CH2-]C(=O)OCc1ccncc1; 205